Distorted molecules, computed positions (Å), relaxed positions (Å), forces (kcal/mol/Å, ±0.2) and work on the way back, half of force times distance (kcal/mol). Atoms in the order of the SMILES, hydrogens last

C=C/C=C(\C(=O)C1CCC1)c1cccs1

Positions:
C1 0.572 4.535 -0.336
C2 0.203 3.340 -0.086
C3 1.012 2.194 -0.218
C4 0.751 0.820 0.037
C5 -0.578 0.475 0.631
O6 -0.950 1.038 1.615
C7 -1.266 -0.628 0.019
C8 -1.525 -1.931 0.942
C9 -3.007 -1.977 0.312
C10 -2.837 -0.481 -0.207
C11 1.700 -0.205 -0.254
C12 1.825 -1.408 0.453
C13 2.821 -2.202 -0.095
C14 3.596 -1.656 -1.171
S15 2.870 -0.070 -1.554
H16 1.490 4.717 -0.805
H17 -0.168 5.338 -0.206
H18 -0.845 3.089 0.480
H19 1.996 2.381 -0.658
H20 -0.830 -1.085 -0.909
H21 -0.866 -2.779 0.796
H22 -1.665 -1.523 1.972
H23 -2.982 -2.638 -0.559
H24 -3.870 -2.256 0.977
H25 -3.158 0.134 0.593
H26 -3.164 -0.266 -1.169
H27 1.254 -1.692 1.215
H28 3.185 -3.123 0.265
H29 4.381 -2.008 -1.806

Relaxed positions:
C1 0.526 4.533 -0.377
C2 0.167 3.287 -0.039
C3 1.050 2.157 -0.245
C4 0.783 0.863 0.042
C5 -0.532 0.454 0.639
O6 -1.011 1.048 1.584
C7 -1.265 -0.704 0.008
C8 -1.593 -1.914 0.926
C9 -2.991 -1.979 0.278
C10 -2.792 -0.521 -0.182
C11 1.726 -0.213 -0.256
C12 1.857 -1.410 0.404
C13 2.891 -2.228 -0.125
C14 3.526 -1.642 -1.183
S15 2.868 -0.105 -1.544
H16 1.496 4.738 -0.812
H17 -0.138 5.370 -0.220
H18 -0.798 3.104 0.413
H19 2.010 2.387 -0.698
H20 -0.778 -1.029 -0.910
H21 -0.946 -2.784 0.845
H22 -1.651 -1.586 1.963
H23 -3.004 -2.666 -0.566
H24 -3.837 -2.194 0.926
H25 -3.169 0.184 0.557
H26 -3.136 -0.241 -1.174
H27 1.247 -1.681 1.253
H28 3.154 -3.198 0.264
H29 4.339 -2.034 -1.770

Forces:
C1 -22.8 88.1 -15.5
C2 -109.2 -101.9 78.3
C3 31.5 -79.0 -11.4
C4 -3.4 93.9 -8.3
C5 59.1 -5.3 -17.6
O6 -28.5 21.0 34.0
C7 -48.4 -81.6 -40.3
C8 -54.8 53.9 -1.9
C9 20.2 0.6 -7.5
C10 46.2 -58.9 64.2
C11 15.2 -22.5 1.1
C12 47.9 47.7 -95.5
C13 69.9 6.1 -52.6
C14 -74.2 35.1 36.5
S15 1.8 -29.8 20.7
H16 28.1 12.0 -10.4
H17 18.4 -4.2 -0.9
H18 56.4 22.8 -37.3
H19 -1.7 -0.6 1.4
H20 0.7 25.2 15.7
H21 -0.2 1.6 6.6
H22 14.4 -18.7 -11.1
H23 -4.7 -1.9 4.6
H24 21.2 10.1 -14.7
H25 -16.7 25.4 6.9
H26 -15.0 14.2 -33.5
H27 -52.3 -20.6 69.8
H28 -3.7 -23.8 15.2
H29 4.5 -8.7 3.5

Work:
C1 0.8
C2 6.5
C3 2.2
C4 1.9
C5 1.3
O6 0.4
C7 3.3
C8 2.3
C9 0.3
C10 3.0
C11 0.3
C12 3.1
C13 3.2
C14 2.6
S15 0.6
H16 0.2
H17 0.2
H18 2.7
H19 0.0
H20 0.7
H21 0.2
H22 0.7
H23 0.1
H24 1.0
H25 0.6
H26 0.1
H27 1.4
H28 0.9
H29 0.1

Sum of the work: 40.9 kcal/mol. Energy above the relaxed shape: 41.7 kcal/mol

C[Si](C)(C)CO[SiH2]c1ccc(C(F)(F)F)cc1

Positions:
C1 2.418 -3.309 0.530
Si2 2.497 -1.483 -0.180
C3 4.387 -0.983 -0.195
C4 1.800 -1.230 -1.656
C5 1.856 -0.369 1.155
O6 1.766 1.115 0.680
Si7 0.533 2.235 1.131
C8 -1.105 1.524 0.515
C9 -2.302 1.968 1.678
C10 -3.538 1.429 1.038
C11 -3.694 0.940 -0.368
C12 -5.066 0.540 -0.700
F13 -6.092 1.177 0.051
F14 -5.064 -0.787 -0.510
F15 -5.496 0.796 -2.171
C16 -2.519 0.914 -1.156
C17 -1.159 1.169 -0.850
H18 1.336 -3.406 0.736
H19 2.967 -3.446 1.684
H20 3.025 -3.699 -0.158
H21 4.837 -1.050 0.738
H22 4.874 -1.410 -0.982
H23 4.279 0.220 -0.514
H24 2.334 -1.838 -2.497
H25 1.795 -0.269 -2.166
H26 0.733 -1.744 -1.853
H27 1.789 -0.308 2.267
H28 0.603 -0.447 1.048
H29 1.090 3.557 0.349
H30 0.685 2.468 2.592
H31 -2.006 2.199 2.391
H32 -4.387 1.455 1.783
H33 -2.825 0.412 -2.183
H34 -0.582 1.204 -1.730

Relaxed positions:
C1 2.392 -3.137 0.565
Si2 2.527 -1.401 -0.110
C3 4.305 -0.856 -0.222
C4 1.699 -1.266 -1.777
C5 1.625 -0.245 1.078
O6 1.746 1.101 0.576
Si7 0.657 2.242 1.010
C8 -1.062 1.729 0.497
C9 -2.135 1.803 1.389
C10 -3.418 1.425 1.007
C11 -3.635 0.959 -0.283
C12 -5.002 0.499 -0.696
F13 -5.966 1.068 0.034
F14 -5.137 -0.828 -0.554
F15 -5.254 0.777 -1.979
C16 -2.582 0.868 -1.190
C17 -1.308 1.254 -0.798
H18 1.350 -3.445 0.657
H19 2.852 -3.213 1.552
H20 2.892 -3.853 -0.088
H21 4.813 -0.971 0.737
H22 4.854 -1.437 -0.964
H23 4.359 0.195 -0.505
H24 2.210 -1.874 -2.524
H25 1.712 -0.231 -2.121
H26 0.659 -1.595 -1.732
H27 2.046 -0.293 2.087
H28 0.569 -0.531 1.157
H29 1.082 3.472 0.322
H30 0.622 2.446 2.477
H31 -1.971 2.158 2.399
H32 -4.241 1.493 1.703
H33 -2.764 0.506 -2.191
H34 -0.495 1.180 -1.510

Forces:
C1 -27.0 93.6 133.0
Si2 124.1 -23.2 168.1
C3 -97.4 97.2 -28.3
C4 -97.2 -43.1 -191.2
C5 -151.2 79.7 6.2
O6 5.4 2.0 11.5
Si7 72.4 -16.6 -39.8
C8 24.5 80.3 66.4
C9 -185.5 -265.6 -665.3
C10 24.8 36.6 60.9
C11 75.9 74.8 83.2
C12 -57.7 7.6 -56.0
F13 59.6 -42.6 -42.5
F14 -34.1 16.8 -8.9
F15 34.1 -19.2 99.4
C16 -79.4 -61.6 -76.6
C17 -115.9 10.1 73.1
H18 14.2 -29.2 -19.4
H19 -32.7 17.5 -79.9
H20 32.6 -69.3 -62.0
H21 20.7 -4.5 34.6
H22 40.2 -30.3 -42.9
H23 11.4 -67.5 23.0
H24 -6.1 15.1 36.7
H25 -3.9 8.1 14.9
H26 44.4 32.4 20.0
H27 31.2 -14.4 -17.6
H28 57.7 -27.3 2.7
H29 -24.0 -35.8 22.2
H30 -13.2 0.2 -2.1
H31 175.6 150.9 475.0
H32 9.9 -3.3 -35.0
H33 24.8 32.9 36.8
H34 41.8 -2.4 0.0

Work:
C1 10.7
Si2 6.8
C3 10.5
C4 17.3
C5 22.2
O6 -0.7
Si7 6.8
C8 8.2
C9 102.6
C10 0.5
C11 6.5
C12 -2.1
F13 6.4
F14 1.1
F15 13.9
C16 5.2
C17 11.0
H18 1.4
H19 9.2
H20 1.0
H21 -0.4
H22 -0.4
H23 1.4
H24 -0.4
H25 0.7
H26 2.0
H27 5.5
H28 0.3
H29 1.3
H30 0.5
H31 1.9
H32 2.1
H33 2.2
H34 1.8

Sum of the work: 256.8 kcal/mol. Energy above the relaxed shape: 264.8 kcal/mol